# Enthalpies of isomers of C10H7F3N2 (calculated, isolated molecules, 298.15 K, ±0.7 kcal/mol)

{"isomer": "Nc1ccc2c(C(F)(F)F)ccnc2c1", "delta_h_relative_to_the_lowest_isomer_listed_kcal_per_mol": 0.0}
{"isomer": "FC(F)(F)c1c[nH]c(-c2ccccc2)n1", "delta_h_relative_to_the_lowest_isomer_listed_kcal_per_mol": 2.0}
{"isomer": "FC(F)(F)c1nc(-c2ccccc2)c[nH]1", "delta_h_relative_to_the_lowest_isomer_listed_kcal_per_mol": 5.5}
{"isomer": "N#C[C@@]1(C(F)(F)F)CCc2cnccc21", "delta_h_relative_to_the_lowest_isomer_listed_kcal_per_mol": 15.0}